Isomers of C15H19BN4O3, computed (isolated molecules, 298.15 K, from a machine-learned potential, ±0.3 kcal/mol):

isomer	enthalpy above the lowest of these (kcal/mol)
OB(O)/C(=N/[C@H]1CC[C@@H]2CCCC[C@H]21)c1cnnc2ocnc12	0.0
OB(O)/C(=N/[C@H]1CC[C@H]2CCCC[C@H]21)c1cnnc2ocnc12	2.0
OB(O)/C(=N\[C@H]1CC[C@H]2CCCC[C@H]21)c1cnnc2ocnc12	3.8
OB(O)/C(=N\[C@H]1CC[C@H]2CCCC[C@@H]21)c1cnnc2ocnc12	5.0